**Electron affinities of radicals (calculated, isolated molecules, 298.15 K, machine-learned potential, ±0.5 kcal/mol)**

radical: anion, electron affinity (kcal/mol)
COC1CCC(Cl)CC1C[O]: COC1CCC(Cl)CC1C[O-], 52.5